**Electron affinities of radicals, calculated (gas phase, 298.15 K, from a machine-learned potential, ±0.5 kcal/mol)**

radical: anion; electron affinity (kcal/mol)
C#Cc1oc(-c2ccccc2)cc1[NH]: C#Cc1oc(-c2ccccc2)cc1[NH-]; 41.1
[CH2]C(=O)ON1CCC(CO)CC1: [CH2-]C(=O)ON1CCC(CO)CC1; 43.2
C1=C2CCCCC2=C[N]1: c1[n-]cc2c1CCCC2; 45.7
[CH2]S(=O)(=O)c1ccc(N)cn1: [CH2-]S(=O)(=O)c1ccc(N)cn1; 51.1
CC(=O)ON1CCC(C[O])CC1: CC(=O)ON1CCC(C[O-])CC1; 51.2
O=C([CH]C1CC1)N=Cc1ccncc1: O=C([CH-]C1CC1)N=Cc1ccncc1; 52.1
COc1cc(C[O])nc(Cl)n1: COc1cc(C[O-])nc(Cl)n1; 59.2
[C]#Cc1oc(-c2ccccc2)cc1N: [C-]#Cc1oc(-c2ccccc2)cc1N; 62.0
CS(=O)(=O)c1ccc([NH])cn1: CS(=O)(=O)c1ccc([NH-])cn1; 63.3
[CH2]S(=O)(=O)c1cc([N+](=O)[O-])no1: [CH2-]S(=O)(=O)c1cc([N+](=O)[O-])no1; 77.0